Calculated acidities (isolated molecules, 298.15 K, ±0.02 eV):

CC(C)(C)C(N)C(=O)OCO

ion formed	atom	deprotonation enthalpy (eV)
CC(C)(C)[C-](N)C(=O)OCO	C	15.764
CC(C)(C)C([NH-])C(=O)OCO	N	16.457

NC(C[N+](=O)[O-])C[N+](=O)[O-]

ion formed	atom	deprotonation enthalpy (eV)
NC([CH-][N+](=O)[O-])C[N+](=O)[O-]	C	14.752
[NH-]C(C[N+](=O)[O-])C[N+](=O)[O-]	N	15.804

N#CCC(=O)NCC=O

ion formed	atom	deprotonation enthalpy (eV)
N#CCC(=O)[N-]CC=O	N	14.732
N#C[CH-]C(=O)NCC=O	C	14.827
N#CCC(=O)N[CH-]C=O	C	14.849

CN(C=CP(C)C)CCO

ion formed	atom	deprotonation enthalpy (eV)
CN(C=CP(C)C)CC[O-]	O	15.846

OCCN=CC=CCc1ccccc1

ion formed	atom	deprotonation enthalpy (eV)
[O-]CCN=CC=CCc1ccccc1	O	15.836